Vibrations, computed (gas phase, harmonic)

NS(=O)(=O)c1occc1SC[C@H]1C[C@@H]2CCc3nnoc3[C@H]2C1, C14H17N3O4S2

Harmonic vibrations (cm^-1): 22, 42, 44, 63, 74, 92, 125, 130, 146, 154, 197, 209, 216, 224, 256, 270, 294, 331, 334, 362, 376, 397, 406, 416, 456, 466, 486, 501, 521, 526, 540, 544, 602, 631, 634, 666, 679, 681, 700, 717, 774, 781, 829, 864, 866, 876, 894, 896, 918, 944, 960, 978, 988, 1014, 1031, 1056, 1065, 1075, 1081, 1090, 1122, 1128, 1154, 1158, 1174, 1189, 1205, 1215, 1219, 1226, 1232, 1252, 1258, 1264, 1287, 1306, 1308, 1336, 1344, 1350, 1362, 1368, 1391, 1393, 1420, 1422, 1441, 1450, 1462, 1489, 1492, 1500, 1504, 1516, 1584, 1592, 1653, 2996, 3022, 3027, 3039, 3045, 3051, 3057, 3072, 3085, 3088, 3096, 3111, 3124, 3260, 3290, 3522, 3658
Zero-point energy: 818 kJ/mol
Entropy at 298.15 K (vibrations below 60 cm^-1 counted as 60): 613.4 J/(mol K)
Rotational constants (GHz): 0.335, 0.221, 0.160

CC(C)(C)/N=C/C=C/Cc1ccccc1, C14H19N

Harmonic vibrations (cm^-1): 16, 21, 35, 67, 101, 138, 188, 222, 231, 243, 276, 296, 309, 331, 351, 356, 388, 411, 441, 483, 507, 521, 578, 598, 629, 710, 756, 774, 797, 853, 861, 923, 924, 937, 940, 942, 961, 978, 989, 1005, 1007, 1019, 1049, 1050, 1053, 1097, 1100, 1166, 1173, 1200, 1207, 1224, 1255, 1266, 1273, 1280, 1321, 1324, 1342, 1367, 1388, 1396, 1404, 1422, 1478, 1480, 1489, 1492, 1492, 1504, 1509, 1525, 1533, 1633, 1653, 1676, 1710, 3030, 3032, 3033, 3037, 3052, 3076, 3106, 3111, 3112, 3117, 3125, 3129, 3135, 3170, 3171, 3174, 3186, 3196, 3207
Zero-point energy: 777 kJ/mol
Entropy at 298.15 K (vibrations below 60 cm^-1 counted as 60): 519.1 J/(mol K)
Rotational constants (GHz): 1.660, 0.183, 0.175

CC(C)(C)/N=C/C=C\Cc1ccccc1, C14H19N

Harmonic vibrations (cm^-1): 4, 14, 20, 84, 97, 133, 159, 205, 222, 256, 275, 286, 313, 337, 349, 368, 403, 410, 444, 492, 501, 524, 589, 615, 628, 710, 756, 764, 779, 851, 859, 920, 925, 938, 943, 954, 961, 984, 988, 1001, 1006, 1016, 1020, 1050, 1053, 1056, 1099, 1144, 1173, 1200, 1218, 1224, 1249, 1263, 1267, 1282, 1306, 1338, 1362, 1368, 1396, 1402, 1425, 1441, 1482, 1486, 1489, 1490, 1493, 1506, 1510, 1521, 1532, 1633, 1652, 1657, 1697, 3030, 3032, 3037, 3043, 3052, 3097, 3107, 3112, 3115, 3116, 3120, 3124, 3154, 3168, 3171, 3186, 3186, 3195, 3207
Zero-point energy: 776 kJ/mol
Entropy at 298.15 K (vibrations below 60 cm^-1 counted as 60): 518.3 J/(mol K)
Rotational constants (GHz): 1.331, 0.235, 0.217

CC(C)(C)/N=C\C=C\Cc1ccccc1, C14H19N

Harmonic vibrations (cm^-1): 25, 33, 36, 56, 108, 159, 177, 206, 219, 234, 274, 283, 313, 313, 338, 392, 398, 410, 417, 474, 506, 564, 629, 641, 682, 712, 740, 771, 788, 828, 860, 893, 932, 939, 940, 947, 957, 966, 988, 1005, 1007, 1010, 1021, 1050, 1058, 1060, 1100, 1140, 1172, 1198, 1201, 1231, 1243, 1253, 1267, 1282, 1334, 1337, 1362, 1368, 1400, 1401, 1422, 1434, 1478, 1480, 1488, 1490, 1492, 1507, 1509, 1522, 1534, 1633, 1654, 1663, 1697, 3025, 3033, 3038, 3042, 3060, 3068, 3109, 3110, 3118, 3123, 3133, 3134, 3135, 3171, 3172, 3187, 3196, 3208, 3230
Zero-point energy: 777 kJ/mol
Entropy at 298.15 K (vibrations below 60 cm^-1 counted as 60): 517.2 J/(mol K)
Rotational constants (GHz): 0.929, 0.346, 0.295

O=COCc1cccs1, C6H6O2S

Harmonic vibrations (cm^-1): 40, 84, 125, 214, 283, 360, 390, 504, 572, 628, 714, 726, 759, 774, 860, 876, 922, 931, 998, 1045, 1067, 1100, 1179, 1218, 1263, 1322, 1397, 1400, 1407, 1472, 1493, 1578, 1782, 3080, 3095, 3155, 3219, 3232, 3255
Zero-point energy: 290 kJ/mol
Entropy at 298.15 K (vibrations below 60 cm^-1 counted as 60): 379.7 J/(mol K)
Rotational constants (GHz): 3.048, 0.951, 0.787

C=C(C(N)=O)c1nnc(C(=O)c2cnc3ccccc3n2)s1, C14H9N5O2S

Harmonic vibrations (cm^-1): 16, 21, 37, 51, 60, 78, 90, 130, 178, 197, 224, 264, 280, 304, 344, 383, 390, 397, 414, 436, 459, 486, 497, 516, 536, 540, 556, 614, 618, 628, 645, 647, 712, 719, 742, 760, 783, 786, 792, 813, 815, 844, 870, 892, 936, 967, 985, 986, 1003, 1010, 1032, 1073, 1139, 1143, 1148, 1160, 1176, 1230, 1253, 1298, 1300, 1337, 1370, 1379, 1405, 1415, 1433, 1448, 1473, 1504, 1535, 1604, 1614, 1630, 1652, 1658, 1737, 1760, 3156, 3191, 3200, 3205, 3210, 3216, 3260, 3513, 3700
Zero-point energy: 568 kJ/mol
Entropy at 298.15 K (vibrations below 60 cm^-1 counted as 60): 578.2 J/(mol K)
Rotational constants (GHz): 0.600, 0.130, 0.107